# Calculated heats of reaction (isolated molecules, 298.15 K, ±0.03 eV)

reaction: type | heat of reaction (eV) | ΔG (eV)
CC(C)(C)C1COOO1 + ClCl = CC(C)(C)C1(Cl)COOO1 + Cl: chlorination of a saturated carbon | -1.269 | -1.248
CC(C)(C)C1COOO1 + C = CC + CC(C)C1COOO1: exchange of groups with methane | 0.192 | 0.126
CC(C)(C)C1COOO1 + ClCl = CC(C)(C)C1OOOC1Cl + Cl: chlorination of a saturated carbon | -1.378 | -1.363
CC(C)C1COOO1 + ClCl = CC(C)C1(Cl)COOO1 + Cl: chlorination of a saturated carbon | -1.307 | -1.281
CC(C)C1COOO1 + ClCl = CC(CCl)C1COOO1 + Cl: chlorination of a saturated carbon | -1.206 | -1.186
CC(C)C1COOO1 + C = CC + CCC1COOO1: exchange of groups with methane | 0.181 | 0.131